# Bond lengths and angles of C=CC[C@H](Cl)CNC(C)=O, computed (gas phase, atoms numbered as in the SMILES, hydrogens last)

bond: length (Å)
C1=C2: 1.333
C2-C3: 1.501
C3-C4: 1.523
C4-Cl5: 1.805
C4-C6: 1.521
C6-N7: 1.442
N7-C8: 1.359
C8-C9: 1.508
C8=O10: 1.220

angle: value (degrees)
C1-C2-C3: 123.1
C2-C3-C4: 111.7
C3-C4-Cl5: 109.1
C3-C4-C6: 114.8
Cl5-C4-C6: 108.3
C4-C6-N7: 113.2
C6-N7-C8: 122.3
N7-C8-C9: 115.6
N7-C8-O10: 122.6
C9-C8-O10: 121.9